## Conformers, calculated (isolated molecules, atoms numbered as in the SMILES, hydrogens last, from a machine-learned potential, ±0.1 kcal/mol)

### NC[C@@H]1CCCCCC[C@H]1CNc1ncncc1C(F)F

{"conformer": "1", "shape": "H22-N1-C2-C3 64°; N1-C2-C3-C4 74°; C9-C10-C11-N12 -66°; C10-C11-N12-C13 -81°; C11-N12-C13-N14 4°", "energy_above_the_lowest_kcal_per_mol": 0.00}
{"conformer": "2", "shape": "H22-N1-C2-C3 171°; N1-C2-C3-C4 -156°; C9-C10-C11-N12 -157°; C10-C11-N12-C13 88°; C11-N12-C13-N14 9°; hydrogen bond N12-H···N1 1.99 Å", "energy_above_the_lowest_kcal_per_mol": 0.29}
{"conformer": "3", "shape": "H22-N1-C2-C3 171°; N1-C2-C3-C4 65°; C9-C10-C11-N12 59°; C10-C11-N12-C13 105°; C11-N12-C13-N14 6°", "energy_above_the_lowest_kcal_per_mol": 0.47}
{"conformer": "4", "shape": "H22-N1-C2-C3 61°; N1-C2-C3-C4 67°; C9-C10-C11-N12 68°; C10-C11-N12-C13 -179°; C11-N12-C13-N14 -6°", "energy_above_the_lowest_kcal_per_mol": 1.67}
{"conformer": "5", "shape": "H22-N1-C2-C3 62°; N1-C2-C3-C4 -62°; C9-C10-C11-N12 -66°; C10-C11-N12-C13 178°; C11-N12-C13-N14 7°", "energy_above_the_lowest_kcal_per_mol": 2.09}

### NC[C@@H]1CCCCN1C(F)(F)F

{"conformer": "1", "shape": "H13-N1-C2-C3 64°; N1-C2-C3-C4 -176°; C7-N8-C9-F10 -49°; C2 on C3 axial; C9 on N8 axial", "energy_above_the_lowest_kcal_per_mol": 0.00}
{"conformer": "2", "shape": "H13-N1-C2-C3 72°; N1-C2-C3-C4 59°; C7-N8-C9-F10 -42°; C2 on C3 equatorial; C9 on N8 equatorial", "energy_above_the_lowest_kcal_per_mol": 1.06}
{"conformer": "3", "shape": "H13-N1-C2-C3 63°; N1-C2-C3-C4 -63°; C7-N8-C9-F10 -58°; C2 on C3 axial; C9 on N8 equatorial", "energy_above_the_lowest_kcal_per_mol": 1.12}
{"conformer": "4", "shape": "H13-N1-C2-C3 84°; N1-C2-C3-C4 -58°; C7-N8-C9-F10 79°; C2 on C3 equatorial; C9 on N8 equatorial", "energy_above_the_lowest_kcal_per_mol": 1.77}
{"conformer": "5", "shape": "H13-N1-C2-C3 -58°; N1-C2-C3-C4 -59°; C7-N8-C9-F10 -40°; C2 on C3 equatorial; C9 on N8 equatorial", "energy_above_the_lowest_kcal_per_mol": 2.50}